## Deprotonation enthalpies of O=CC=CC(O)[N+](=O)[O-], computed (isolated molecules, 298.15 K, ±2 kJ/mol)

ion formed	atom	deprotonation enthalpy (kJ/mol)
O=CC=C[C-](O)[N+](=O)[O-]	C	1336.7